**Enthalpies of homolysis of CC(=O)c1cc(O)ccn1 (calculated, gas phase, 298.15 K, machine-learned potential, ±0.5 kcal/mol)**

bond: radicals formed, enthalpy of homolysis (kcal/mol)
C-C: methyl radical ([CH3]) + O=[C]c1cc(O)ccn1, 89.1
C-C: acetyl radical (C[C]=O) + Oc1c[c]ncc1, 94.5
C-H: [CH2]C(=O)c1cc(O)ccn1 + hydrogen atom ([H]), 95.6
O-H: CC(=O)c1cc([O])ccn1 + hydrogen atom ([H]), 96.2
C-H: CC(=O)c1cc(O)c[c]n1 + hydrogen atom ([H]), 108.2
C-O: CC(=O)c1c[c]ccn1 + hydroxyl radical ([OH]), 113.1
C-H: CC(=O)c1cc(O)[c]cn1 + hydrogen atom ([H]), 115.0
C-H: CC(=O)c1[c]c(O)ccn1 + hydrogen atom ([H]), 115.7